**Calculated bond dissociation enthalpy by substituent (gas phase, 298.15 K, ±3 kJ/mol)**

{"substituent": "vinyl", "molecule": "C=CCNc1cccc(Cc2ccccc2)c1", "product": "C=CCNc1cc[c]c(Cc2ccccc2)c1 + [H]", "bond_dissociation_enthalpy_kj_per_mol": 475.2}
{"substituent": "chloro", "molecule": "ClCNc1cccc(Cc2ccccc2)c1", "product": "ClCNc1cc[c]c(Cc2ccccc2)c1 + [H]", "bond_dissociation_enthalpy_kj_per_mol": 475.3}
{"substituent": "methyl", "molecule": "CCNc1cccc(Cc2ccccc2)c1", "product": "CCNc1cc[c]c(Cc2ccccc2)c1 + [H]", "bond_dissociation_enthalpy_kj_per_mol": 475.8}
{"substituent": "H", "molecule": "CNc1cccc(Cc2ccccc2)c1", "product": "CNc1cc[c]c(Cc2ccccc2)c1 + [H]", "bond_dissociation_enthalpy_kj_per_mol": 475.8}
{"substituent": "ethyl", "molecule": "CCCNc1cccc(Cc2ccccc2)c1", "product": "CCCNc1cc[c]c(Cc2ccccc2)c1 + [H]", "bond_dissociation_enthalpy_kj_per_mol": 475.8}
{"substituent": "acetyl", "molecule": "CC(=O)CNc1cccc(Cc2ccccc2)c1", "product": "CC(=O)CNc1cc[c]c(Cc2ccccc2)c1 + [H]", "bond_dissociation_enthalpy_kj_per_mol": 475.8}
{"substituent": "carbamoyl", "molecule": "NC(=O)CNc1cccc(Cc2ccccc2)c1", "product": "NC(=O)CNc1cc[c]c(Cc2ccccc2)c1 + [H]", "bond_dissociation_enthalpy_kj_per_mol": 475.8}
{"substituent": "amino", "molecule": "NCNc1cccc(Cc2ccccc2)c1", "product": "NCNc1cc[c]c(Cc2ccccc2)c1 + [H]", "bond_dissociation_enthalpy_kj_per_mol": 475.8}